**Bond lengths and angles, calculated (isolated molecules, atoms numbered as in the SMILES, hydrogens last)**

**O=C/C=C\Br**

| bond | length (Å) |
| --- | --- |
| O1=C2 | 1.212 |
| C2-C3 | 1.471 |
| C3=C4 | 1.334 |
| C4-Br5 | 1.880 |
| C2-H6 | 1.099 |
| C3-H7 | 1.082 |
| C4-H8 | 1.078 |

| angle | value (degrees) |
| --- | --- |
| O1-C2-C3 | 122.1 |
| C2-C3-C4 | 125.5 |
| C3-C4-Br5 | 124.9 |

**O=C/C=C\C(F)(F)F**

| bond | length (Å) |
| --- | --- |
| O1=C2 | 1.210 |
| C2-C3 | 1.479 |
| C3=C4 | 1.335 |
| C4-C5 | 1.502 |
| C5-F6 | 1.338 |
| C5-F7 | 1.339 |
| C5-F8 | 1.334 |
| C2-H9 | 1.098 |
| C3-H10 | 1.082 |
| C4-H11 | 1.080 |

| angle | value (degrees) |
| --- | --- |
| O1-C2-C3 | 121.2 |
| C2-C3-C4 | 125.1 |
| C3-C4-C5 | 124.3 |
| C4-C5-F6 | 112.2 |
| C4-C5-F7 | 112.2 |
| C4-C5-F8 | 110.3 |
| F6-C5-F7 | 106.9 |
| F6-C5-F8 | 107.4 |
| F7-C5-F8 | 107.4 |